Enthalpies of homolysis, calculated (gas phase, 298.15 K, some bonds left out, ±0.5 kcal/mol)

NC(=O)C1NC(=O)C1C(N)=O

bond	radicals formed	enthalpy of homolysis (kcal/mol)
C-C	N[C]=O + NC(=O)C1[CH]NC1=O	89.3
C-H	NC(=O)[C]1NC(=O)C1C(N)=O + [H] (hydrogen atom)	90.0
C-C	NC(=O)C1[CH]C(=O)N1 + N[C]=O	90.9
C-H	NC(=O)[C]1C(=O)NC1C(N)=O + [H] (hydrogen atom)	93.9
C-N	[NH2] (amino radical) + NC(=O)C1C(=O)NC1[C]=O	103.2
C-N	NC(=O)C1NC(=O)C1[C]=O + [NH2] (amino radical)	105.7
N-H	NC(=O)C1[N]C(=O)C1C(N)=O + [H] (hydrogen atom)	110.5
N-H	[NH]C(=O)C1NC(=O)C1C(N)=O + [H] (hydrogen atom)	113.9
N-H	[NH]C(=O)C1C(=O)NC1C(N)=O + [H] (hydrogen atom)	118.2

NC1CNC1=O

bond	radicals formed	enthalpy of homolysis (kcal/mol)
C-N	[NH2] (amino radical) + O=C1[CH]CN1	87.3
C-H	N[C]1CNC1=O + [H] (hydrogen atom)	88.4
C-H	NC1[CH]NC1=O + [H] (hydrogen atom)	97.9
N-H	[NH]C1CNC1=O + [H] (hydrogen atom)	99.2

NC1NC(=O)C1OC(F)(F)F

bond	radicals formed	enthalpy of homolysis (kcal/mol)
C-N	[NH2] (amino radical) + O=C1N[CH]C1OC(F)(F)F	90.7
C-O	NC1[CH]C(=O)N1 + [O]C(F)(F)F	96.1
C-H	N[C]1NC(=O)C1OC(F)(F)F + [H] (hydrogen atom)	96.3
C-H	NC1NC(=O)[C]1OC(F)(F)F + [H] (hydrogen atom)	98.9
N-H	[NH]C1NC(=O)C1OC(F)(F)F + [H] (hydrogen atom)	102.7
N-H	NC1[N]C(=O)C1OC(F)(F)F + [H] (hydrogen atom)	111.2
C-F	NC1NC(=O)C1O[C](F)F + [F] (fluorine atom)	128.5

NCC1NC(=O)C1S

bond	radicals formed	enthalpy of homolysis (kcal/mol)
C-S	NCC1[CH]C(=O)N1 + [SH] (sulfanyl radical)	74.7
C-C	[CH2]N + O=C1N[CH]C1S	83.2
C-N	[NH2] (amino radical) + [CH2]C1NC(=O)C1S	86.1
S-H	NCC1NC(=O)C1[S] + [H] (hydrogen atom)	86.4
C-H	N[CH]C1NC(=O)C1S + [H] (hydrogen atom)	90.2
C-H	NCC1NC(=O)[C]1S + [H] (hydrogen atom)	91.0
C-H	NC[C]1NC(=O)C1S + [H] (hydrogen atom)	97.0
N-H	[NH]CC1NC(=O)C1S + [H] (hydrogen atom)	100.3
N-H	NCC1[N]C(=O)C1S + [H] (hydrogen atom)	107.6

Nc1ccc(C2C(=O)NC2OC(F)(F)F)cc1

bond	radicals formed	enthalpy of homolysis (kcal/mol)
C-H	Nc1ccc([C]2C(=O)NC2OC(F)(F)F)cc1 + [H] (hydrogen atom)	84.8
N-H	[NH]c1ccc(C2C(=O)NC2OC(F)(F)F)cc1 + [H] (hydrogen atom)	91.7
C-H	Nc1ccc(C2[C](OC(F)(F)F)NC2=O)cc1 + [H] (hydrogen atom)	100.9
C-O	Nc1ccc(C2[CH]NC2=O)cc1 + [O]C(F)(F)F	101.6
C-N	[NH2] (amino radical) + O=C1NC(OC(F)(F)F)C1c1cc[c]cc1	104.8
C-C	Nc1cc[c]cc1 + O=C1[CH]C(OC(F)(F)F)N1	106.7
C-H	Nc1c[c]c(C2C(=O)NC2OC(F)(F)F)cc1 + [H] (hydrogen atom)	112.6
C-H	Nc1[c]cc(C2C(=O)NC2OC(F)(F)F)cc1 + [H] (hydrogen atom)	113.4
C-F	Nc1ccc(C2C(=O)NC2O[C](F)F)cc1 + [F] (fluorine atom)	128.7

Nc1ccc(C2CC(=O)N2)cc1

bond	radicals formed	enthalpy of homolysis (kcal/mol)
C-H	Nc1ccc([C]2CC(=O)N2)cc1 + [H] (hydrogen atom)	86.5
N-H	[NH]c1ccc(C2CC(=O)N2)cc1 + [H] (hydrogen atom)	90.9
C-H	Nc1ccc(C2[CH]C(=O)N2)cc1 + [H] (hydrogen atom)	101.1
C-C	Nc1cc[c]cc1 + O=C1C[CH]N1	103.7
C-N	[NH2] (amino radical) + O=C1CC(c2cc[c]cc2)N1	104.6
N-H	Nc1ccc(C2CC(=O)[N]2)cc1 + [H] (hydrogen atom)	109.2
C-H	Nc1c[c]c(C2CC(=O)N2)cc1 + [H] (hydrogen atom)	112.7
C-H	Nc1[c]cc(C2CC(=O)N2)cc1 + [H] (hydrogen atom)	113.2

Nc1ccc(C2CNC2=O)cc1

bond	radicals formed	enthalpy of homolysis (kcal/mol)
C-H	Nc1ccc([C]2CNC2=O)cc1 + [H] (hydrogen atom)	84.4
N-H	[NH]c1ccc(C2CNC2=O)cc1 + [H] (hydrogen atom)	90.4
C-H	Nc1ccc(C2[CH]NC2=O)cc1 + [H] (hydrogen atom)	98.0
C-N	[NH2] (amino radical) + O=C1NCC1c1cc[c]cc1	104.2
C-C	Nc1cc[c]cc1 + O=C1[CH]CN1	104.4
N-H	Nc1ccc(C2C[N]C2=O)cc1 + [H] (hydrogen atom)	108.0
C-H	Nc1c[c]c(C2CNC2=O)cc1 + [H] (hydrogen atom)	112.1
C-H	Nc1[c]cc(C2CNC2=O)cc1 + [H] (hydrogen atom)	113.1

Nc1ccc(C2NC(=O)C2C=O)cc1

bond	radicals formed	enthalpy of homolysis (kcal/mol)
C-C	Nc1ccc(C2[CH]C(=O)N2)cc1 + [CH]=O (formyl radical)	83.7
C-H	Nc1ccc([C]2NC(=O)C2C=O)cc1 + [H] (hydrogen atom)	87.3
C-H	Nc1ccc(C2NC(=O)C2[C]=O)cc1 + [H] (hydrogen atom)	90.5
N-H	[NH]c1ccc(C2NC(=O)C2C=O)cc1 + [H] (hydrogen atom)	91.3
C-H	Nc1ccc(C2NC(=O)[C]2C=O)cc1 + [H] (hydrogen atom)	94.0
C-N	[NH2] (amino radical) + O=CC1C(=O)NC1c1cc[c]cc1	104.8
C-C	Nc1cc[c]cc1 + O=CC1[CH]NC1=O	105.2
N-H	Nc1ccc(C2[N]C(=O)C2C=O)cc1 + [H] (hydrogen atom)	108.5
C-H	Nc1c[c]c(C2NC(=O)C2C=O)cc1 + [H] (hydrogen atom)	112.9
C-H	Nc1[c]cc(C2NC(=O)C2C=O)cc1 + [H] (hydrogen atom)	113.3